## Electron affinities of radicals (calculated, isolated molecules, 298.15 K, from a machine-learned potential, ±1.9 kJ/mol)

radical,anion,electron affinity (kJ/mol)
O=C([CH]CF)C=CO,O=C(C=CO)[CH-]CF,249.7
[O]C=CC(=O)CCF,O=C(C=C[O-])CCF,301.6